Tautomeric equilibria, calculated (isolated molecules, 298.15 K, ±0.03 eV)

tautomer A: tautomer B | ΔH (A to B) (eV) | ΔG (A to B) (eV)
CC(O)=Nc1cccc(NCC(C)C)c1: CC(=O)Nc1cccc(NCC(C)C)c1 | -0.462 | -0.484
C=C(O)Nc1cccc(NCC(C)C)c1: CC(=O)Nc1cccc(NCC(C)C)c1 | -1.083 | -1.098
C=C(O)OC1CN1OC: CON1CC1OC(C)=O | -1.124 | -1.139